**Computed proton affinities (gas phase, 298.15 K, machine-learned potential, ±1.9 kJ/mol)**

C=CC1COC(S)C1:

| ion formed | atom | proton affinity (kJ/mol) |
| --- | --- | --- |
| C=CC1C[OH+]C(S)C1 | O | 818 |

N#CC(O)CC(=O)O:

| ion formed | atom | proton affinity (kJ/mol) |
| --- | --- | --- |
| N#CC(O)CC(O)=[OH+] | O | 796 |
| [NH+]#CC(O)CC(=O)O | N | 787 |
| N#CC(O)CC(=O)[OH2+] | O | 720 |